Computed proton affinities of CCCC=CC(N)=O (gas phase, 298.15 K, ±1.9 kJ/mol)

ion formed	atom	proton affinity (kJ/mol)
CCCC=CC(N)=[OH+]	O	896